Enthalpies of isomers, calculated (gas phase, 298.15 K)

C9H12N2O2 (±0.2 kcal/mol):

| isomer | enthalpy above the lowest of these (kcal/mol) |
| --- | --- |
| C/N=C(/Cc1ccco1)NC(C)=O | 1.2 |
| C/N=C(\Cc1ccco1)NC(C)=O | 0.0 |

C15H20N4O3S2 (±0.3 kcal/mol):

| isomer | enthalpy above the lowest of these (kcal/mol) |
| --- | --- |
| CS(=O)(=O)[C@@H]1CC[C@H](Cc2ncn[nH]2)[C@H](Nc2ccccc2S)O1 | 2.9 |
| CS(=O)(=O)[C@@H]1CC[C@@H](Cc2ncn[nH]2)[C@@H](Nc2ccccc2S)O1 | 0.5 |
| CS(=O)(=O)[C@@H]1CC[C@@H](Cc2ncn[nH]2)[C@H](Nc2ccccc2S)O1 | 0.0 |

C10H6BrCl (±0.5 kcal/mol):

| isomer | enthalpy above the lowest of these (kcal/mol) |
| --- | --- |
| Clc1cc2ccccc2cc1Br | 2.0 |
| Clc1ccc2cccc(Br)c2c1 | 0.1 |
| Clc1cccc2ccc(Br)cc12 | 0.0 |

C5H9ClO2Si (±0.19 kcal/mol):

| isomer | enthalpy above the lowest of these (kcal/mol) |
| --- | --- |
| O=C1OC[C@@H](CCl)[C@H]1[SiH3] | 1.4 |
| O=C1OC[C@@H](CCl)[C@@H]1[SiH3] | 0.0 |

C13H18F2N2O5S (±0.3 kcal/mol):

| isomer | enthalpy above the lowest of these (kcal/mol) |
| --- | --- |
| CC(=O)N(COC(=O)[C@@]12CC[C@@H](C(F)F)[C@H]1CN[C@H]2S)C(=O)O | 16.3 |
| CC(=O)N(COC(=O)[C@@]12CC[C@@H](C(F)F)[C@@H]1CN[C@@H]2S)C(=O)O | 2.4 |
| CC(=O)N(COC(=O)[C@@]12CC[C@@H](C(F)F)[C@@H]1CN[C@H]2S)C(=O)O | 2.3 |
| CC(=O)N(COC(=O)[C@@]12CC[C@H](C(F)F)[C@@H]1CN[C@H]2S)C(=O)O | 0.0 |

C12H19NO5S2 (±0.3 kcal/mol):

| isomer | enthalpy above the lowest of these (kcal/mol) |
| --- | --- |
| CC(=O)[C@@H]1C[C@@H](S)C[C@H]2CC[C@H](S(C)(=O)=O)[C@@]21[N+](=O)[O-] | 4.4 |
| CC(=O)[C@@H]1C[C@H](S)C[C@@H]2CC[C@@H](S(C)(=O)=O)[C@@]21[N+](=O)[O-] | 2.0 |
| CC(=O)[C@@H]1C[C@@H](S)C[C@H]2CC[C@@H](S(C)(=O)=O)[C@]21[N+](=O)[O-] | 1.7 |
| CC(=O)[C@@H]1C[C@@H](S)C[C@@H]2CC[C@H](S(C)(=O)=O)[C@@]21[N+](=O)[O-] | 0.0 |

C5H9ClO2 (±0.18 kcal/mol):

| isomer | enthalpy above the lowest of these (kcal/mol) |
| --- | --- |
| COC/C=C\OCCl | 0.5 |
| COC/C=C/OCCl | 0.0 |

C13H15F3O2 (±0.8 kcal/mol):

| isomer | enthalpy above the lowest of these (kcal/mol) |
| --- | --- |
| C=CCC[C@@](O)(OC)c1ccc(C(F)(F)F)cc1 | 4.7 |
| C=C(C)C[C@@](O)(OC)c1ccc(C(F)(F)F)cc1 | 0.0 |